Conformers, calculated (gas phase, atoms numbered as in the SMILES, hydrogens last, machine-learned potential, ±0.1 kcal/mol):

**C=CO[C@@H](C#CC)/C=C/[C@H]1CO1**

conformer,shape,relative energy (kcal/mol)
1,C1-C2-O3-C4 -4°; C2-O3-C4-C5 74°; O3-C4-C8-C9 -126°; C8-C9-C10-C11 -69°,0.00
2,C1-C2-O3-C4 -3°; C2-O3-C4-C5 73°; O3-C4-C8-C9 1°; C8-C9-C10-C11 -72°,0.38
3,C1-C2-O3-C4 -3°; C2-O3-C4-C5 73°; O3-C4-C8-C9 121°; C8-C9-C10-C11 -69°,0.54
4,C1-C2-O3-C4 0°; C2-O3-C4-C5 161°; O3-C4-C8-C9 130°; C8-C9-C10-C11 -69°,1.59
5,C1-C2-O3-C4 -171°; C2-O3-C4-C5 -53°; O3-C4-C8-C9 6°; C8-C9-C10-C11 -73°,1.64

**C=CO[C@@H](C#CC)/C=C\[C@@H]1CO1**

conformer,shape,relative energy (kcal/mol)
1,C1-C2-O3-C4 -3°; C2-O3-C4-C5 74°; O3-C4-C8-C9 151°; C8-C9-C10-C11 69°,0.00
2,C1-C2-O3-C4 -2°; C2-O3-C4-C5 162°; O3-C4-C8-C9 140°; C8-C9-C10-C11 56°,0.51
3,C1-C2-O3-C4 2°; C2-O3-C4-C5 162°; O3-C4-C8-C9 134°; C8-C9-C10-C11 -145°,0.57
4,C1-C2-O3-C4 -3°; C2-O3-C4-C5 73°; O3-C4-C8-C9 125°; C8-C9-C10-C11 -65°,1.01
5,C1-C2-O3-C4 1°; C2-O3-C4-C5 -65°; O3-C4-C8-C9 60°; C8-C9-C10-C11 -145°,1.43

**C=CO[C@@H](C#CC)/C=C\[C@H]1CO1**

conformer,shape,relative energy (kcal/mol)
1,C1-C2-O3-C4 -2°; C2-O3-C4-C5 74°; O3-C4-C8-C9 138°; C8-C9-C10-C11 -80°,0.00
2,C1-C2-O3-C4 3°; C2-O3-C4-C5 164°; O3-C4-C8-C9 -49°; C8-C9-C10-C11 143°,0.12
3,C1-C2-O3-C4 -4°; C2-O3-C4-C5 162°; O3-C4-C8-C9 142°; C8-C9-C10-C11 -97°,0.14
4,C1-C2-O3-C4 -3°; C2-O3-C4-C5 73°; O3-C4-C8-C9 130°; C8-C9-C10-C11 82°,0.67
5,C1-C2-O3-C4 0°; C2-O3-C4-C5 162°; O3-C4-C8-C9 137°; C8-C9-C10-C11 54°,1.10

**ClCN(c1cnsn1)c1ncc(CCC2CCCC2)s1**

conformer,shape,relative energy (kcal/mol)
1,Cl1-C2-N3-C4 77°; C2-N3-C4-C5 -3°; C2-N3-C9-N10 -5°; C11-C12-C13-C14 -116°; C12-C13-C14-C15 58°,0.00
2,Cl1-C2-N3-C4 85°; C2-N3-C4-C5 -176°; C2-N3-C9-N10 -178°; C11-C12-C13-C14 119°; C12-C13-C14-C15 -57°,0.62
3,Cl1-C2-N3-C4 77°; C2-N3-C4-C5 -2°; C2-N3-C9-N10 -3°; C11-C12-C13-C14 -109°; C12-C13-C14-C15 -179°,0.73
4,Cl1-C2-N3-C4 -86°; C2-N3-C4-C5 179°; C2-N3-C9-N10 178°; C11-C12-C13-C14 122°; C12-C13-C14-C15 179°,1.18
5,Cl1-C2-N3-C4 -85°; C2-N3-C4-C5 177°; C2-N3-C9-N10 178°; C11-C12-C13-C14 115°; C12-C13-C14-C15 -179°,1.26